## Deprotonation enthalpies of CC(=O)Oc1ccc2nc(C(C)(C)C)[nH]c2c1, computed (gas phase, 298.15 K, machine-learned potential, ±3 kJ/mol)

| ion formed | atom | deprotonation enthalpy (kJ/mol) |
| --- | --- | --- |
| CC(=O)Oc1ccc2nc(C(C)(C)C)[n-]c2c1 | N | 1401 |
| [CH2-]C(=O)Oc1ccc2nc(C(C)(C)C)[nH]c2c1 | C | 1513 |